**Computed geometry (isolated molecules, Å, at the energy minimum)**

CCOc1cc(Cl)cc([N+](=O)[O-])c1, C8H8ClNO3

21
CCOc1cc(Cl)cc([N+](=O)[O-])c1 C8H8ClNO3
C 2.3724 -2.3674 -1.4635
C 1.4263 -1.2131 -1.2580
O 0.9350 -1.3030 0.0782
C 0.0629 -0.3571 0.4853
C -0.3888 -0.4802 1.8031
C -1.2855 0.4436 2.3057
Cl -1.8372 0.2808 3.9335
C -1.7579 1.5032 1.5374
C -1.2859 1.5876 0.2432
N -1.7617 2.6963 -0.6007
O -2.5474 3.4874 -0.1044
O -1.3388 2.7557 -1.7458
C -0.3864 0.6889 -0.3144
H 1.8549 -3.3134 -1.3222
H 3.1976 -2.3131 -0.7573
H 2.7757 -2.3381 -2.4739
H 0.5873 -1.2604 -1.9561
H 1.9353 -0.2558 -1.3927
H -0.0309 -1.2967 2.4115
H -2.4564 2.2259 1.9240
H -0.0706 0.8291 -1.3333

Rotational constants (GHz): 0.716, 0.514, 0.300

CCOc1cc(Cl)nc2nc[nH]c12, C8H8ClN3O

21
CCOc1cc(Cl)nc2nc[nH]c12 C8H8ClN3O
C 3.1073 0.9473 1.1584
C 2.2225 -0.0182 0.4138
O 0.8907 0.5008 0.4591
C -0.0651 -0.2257 -0.1510
C 0.1073 -1.4243 -0.8240
C -1.0232 -2.0372 -1.4036
Cl -0.7406 -3.5387 -2.2334
N -2.2568 -1.6019 -1.3849
C -2.4134 -0.4412 -0.7272
N -3.6045 0.2325 -0.5516
C -3.2808 1.2929 0.1403
N -1.9481 1.3732 0.4390
C -1.3714 0.2591 -0.1139
H 3.0736 1.9310 0.6954
H 2.7888 1.0368 2.1947
H 4.1357 0.5914 1.1413
H 2.5307 -0.1173 -0.6289
H 2.2349 -1.0072 0.8760
H 1.0682 -1.9003 -0.9208
H -3.9728 2.0518 0.4640
H -1.4830 2.0950 0.9573

Rotational constants (GHz): 0.777, 0.609, 0.343

CCOc1cc(F)c(C#CC=O)cn1, C10H8FNO2

22
CCOc1cc(F)c(C#CC=O)cn1 C10H8FNO2
C 2.8069 -3.4521 -0.9799
C 1.5405 -2.6994 -0.6651
O 1.9085 -1.3174 -0.5110
C 0.9278 -0.4590 -0.2198
C 1.3060 0.8842 -0.0722
C 0.3099 1.7735 0.2253
F 0.6024 3.0603 0.3793
C -1.0214 1.3578 0.3739
C -2.0703 2.2614 0.6808
C -2.9981 2.9959 0.9409
C -4.0674 3.9128 1.2512
O -5.2228 3.5740 1.3794
C -1.2572 -0.0036 0.2027
N -0.3138 -0.9018 -0.0878
H 2.5805 -4.5093 -1.1067
H 3.5280 -3.3470 -0.1723
H 3.2569 -3.0821 -1.8987
H 1.0753 -3.0451 0.2564
H 0.8043 -2.7811 -1.4630
H 2.3320 1.1944 -0.1880
H -3.7617 4.9619 1.3660
H -2.2663 -0.3783 0.3085

Rotational constants (GHz): 2.016, 0.259, 0.230

CCOc1cc(F)c([N+](=O)[O-])c(Br)c1NC(C)=O, C10H10BrFN2O4

28
CCOc1cc(F)c([N+](=O)[O-])c(Br)c1NC(C)=O C10H10BrFN2O4
C -2.8761 -1.4900 -1.7558
C -1.6855 -0.5931 -1.9753
O -1.2501 -0.1587 -0.6859
C -0.0698 0.4677 -0.6050
C 0.5687 1.0572 -1.6907
C 1.7432 1.7543 -1.4790
F 2.3309 2.3551 -2.5113
C 2.2925 1.8871 -0.2191
N 3.5124 2.6732 -0.0603
O 3.4416 3.6719 0.6389
O 4.5058 2.2756 -0.6464
C 1.6742 1.2614 0.8616
Br 2.4528 1.3426 2.5676
C 0.5042 0.5343 0.6811
N -0.1211 -0.1314 1.7450
C -0.3066 -1.4988 1.7396
C -0.9659 -2.0381 2.9821
O -0.0010 -2.1933 0.7956
H -3.2445 -1.8555 -2.7127
H -2.5924 -2.3396 -1.1387
H -3.6769 -0.9449 -1.2607
H -0.8674 -1.1305 -2.4586
H -1.9498 0.2743 -2.5850
H 0.1594 1.0224 -2.6871
H -0.1516 0.3410 2.6316
H -0.6031 -3.0449 3.1609
H -2.0407 -2.0822 2.8107
H -0.7831 -1.4172 3.8570

Rotational constants (GHz): 0.446, 0.266, 0.177

CCOc1cc(N(C)C)c(C#N)cc1/C=N\c1cccnn1, C16H17N5O

39
CCOc1cc(N(C)C)c(C#N)cc1/C=N\c1cccnn1 C16H17N5O
C 1.2489 -1.4111 -4.5511
C 0.2791 -1.3215 -3.4008
O 0.8025 -0.3629 -2.4853
C 0.0926 -0.0822 -1.3717
C -1.1046 -0.7146 -1.0492
C -1.7948 -0.4002 0.1275
N -3.0016 -1.0119 0.4488
C -3.6300 -1.8117 -0.5819
C -3.0998 -1.6604 1.7536
C -1.2555 0.6084 0.9570
C -1.9720 1.1136 2.0857
N -2.5398 1.5483 2.9980
C -0.0432 1.2093 0.6327
C 0.6607 0.8757 -0.5153
C 1.9144 1.5396 -0.9078
N 2.8460 1.9948 -0.1613
C 2.8548 1.7428 1.2156
C 2.9551 2.8195 2.1060
C 2.9975 2.5152 3.4435
C 2.9711 1.1632 3.7944
N 2.9215 0.1789 2.9053
N 2.8591 0.4675 1.6047
H 0.8929 -2.1386 -5.2784
H 1.3463 -0.4460 -5.0433
H 2.2292 -1.7223 -4.1978
H 0.1779 -2.2847 -2.8956
H -0.7086 -0.9994 -3.7397
H -1.4917 -1.4830 -1.6951
H -3.7003 -1.2460 -1.5081
H -4.6372 -2.0568 -0.2522
H -3.0981 -2.7531 -0.7742
H -2.6056 -1.0796 2.5222
H -4.1493 -1.7557 2.0235
H -2.6497 -2.6595 1.7225
H 0.3306 1.9855 1.2849
H 2.0516 1.6799 -1.9753
H 2.9881 3.8309 1.7290
H 3.0593 3.2814 4.2021
H 3.0028 0.8464 4.8269

Rotational constants (GHz): 0.334, 0.226, 0.150

CCOc1cc(N(C)C)ccc1O, C10H15NO2

28
CCOc1cc(N(C)C)ccc1O C10H15NO2
C -1.0598 -0.8732 4.1405
C -0.4275 -0.5291 2.8159
O -1.3859 -0.7967 1.8016
C -1.0141 -0.5611 0.5076
C 0.2108 -0.0670 0.1037
C 0.4822 0.1303 -1.2627
N 1.7616 0.6133 -1.6291
C 2.0366 0.6315 -3.0502
C 2.1206 1.8851 -1.0185
C -0.5003 -0.1973 -2.1904
C -1.7318 -0.7128 -1.7733
C -2.0001 -0.8891 -0.4351
O -3.2018 -1.3827 -0.0251
H -1.3451 -1.9226 4.1654
H -1.9465 -0.2658 4.3092
H -0.3530 -0.6868 4.9472
H -0.1438 0.5256 2.7765
H 0.4659 -1.1322 2.6365
H 0.9814 0.1393 0.8299
H 1.8747 -0.3569 -3.4737
H 1.4179 1.3562 -3.5987
H 3.0810 0.9008 -3.1944
H 1.9882 1.8463 0.0583
H 3.1690 2.0941 -1.2242
H 1.5146 2.7133 -1.4112
H -0.3304 -0.0581 -3.2463
H -2.4933 -0.9709 -2.4952
H -3.1713 -1.4336 0.9357

Rotational constants (GHz): 1.219, 0.502, 0.366